Conformers (calculated, isolated molecules, atoms numbered as in the SMILES, hydrogens last, ±0.1 kcal/mol):

O/N=C/c1cnns1:

{"conformer": "1", "shape": "H9-O1-N2-C3 180°; N2-C3-C4-C5 180°", "energy_above_the_lowest_kcal_per_mol": 0.00}
{"conformer": "2", "shape": "H9-O1-N2-C3 180°; N2-C3-C4-C5 0°", "energy_above_the_lowest_kcal_per_mol": 1.44}

O/N=C\c1cnns1:

{"conformer": "1", "shape": "H9-O1-N2-C3 -180°; N2-C3-C4-C5 180°", "energy_above_the_lowest_kcal_per_mol": 0.00}
{"conformer": "2", "shape": "H9-O1-N2-C3 -180°; N2-C3-C4-C5 0°", "energy_above_the_lowest_kcal_per_mol": 2.17}